Computed bond dissociation enthalpy by substituent (isolated molecules, 298.15 K, machine-learned potential, ±0.6 kcal/mol)

{"substituent": "aminomethyl", "molecule": "CCC(CN)NC(=O)c1ccccc1", "product": "CCC(CN)NC(=O)c1c[c]ccc1 + [H]", "bond_dissociation_enthalpy_kcal_per_mol": 112.4}
{"substituent": "dimethylamino", "molecule": "CCC(NC(=O)c1ccccc1)N(C)C", "product": "CCC(NC(=O)c1c[c]ccc1)N(C)C + [H]", "bond_dissociation_enthalpy_kcal_per_mol": 112.8}
{"substituent": "methylthio", "molecule": "CCC(NC(=O)c1ccccc1)SC", "product": "CCC(NC(=O)c1c[c]ccc1)SC + [H]", "bond_dissociation_enthalpy_kcal_per_mol": 112.9}
{"substituent": "mercapto", "molecule": "CCC(S)NC(=O)c1ccccc1", "product": "CCC(S)NC(=O)c1c[c]ccc1 + [H]", "bond_dissociation_enthalpy_kcal_per_mol": 113.0}
{"substituent": "nitro", "molecule": "CCC(NC(=O)c1ccccc1)[N+](=O)[O-]", "product": "CCC(NC(=O)c1c[c]ccc1)[N+](=O)[O-] + [H]", "bond_dissociation_enthalpy_kcal_per_mol": 113.0}